Geometry and vibrations, calculated (gas phase, Å, at the energy minimum)

C[Si](C)(C)c1ccc(C2CCC2)s1, C11H18SSi

31
C[Si](C)(C)c1ccc(C2CCC2)s1 C11H18SSi
C 3.1503 0.2537 1.7387
Si 2.2483 1.4648 0.6421
C 1.4878 2.8060 1.6935
C 3.4103 2.1991 -0.6191
C 0.9044 0.5727 -0.2885
C 0.7523 0.4382 -1.6485
C -0.3916 -0.3138 -2.0280
C -1.1221 -0.7595 -0.9593
C -2.3703 -1.5653 -0.9706
C -3.6288 -1.0619 -0.2171
C -3.9513 -2.5300 0.1331
C -2.4677 -2.8645 -0.1296
S -0.3866 -0.2438 0.5120
H 2.4670 -0.2070 2.4536
H 3.9415 0.7498 2.3031
H 3.6022 -0.5444 1.1491
H 0.7675 2.3864 2.3972
H 2.2509 3.3322 2.2695
H 0.9633 3.5365 1.0770
H 3.8694 1.4237 -1.2333
H 4.2112 2.7491 -0.1228
H 2.8897 2.8926 -1.2804
H 1.4449 0.8689 -2.3576
H -0.6718 -0.5203 -3.0510
H -2.6284 -1.7819 -2.0086
H -3.3391 -0.4984 0.6698
H -4.3574 -0.4877 -0.7850
H -4.5976 -2.9821 -0.6174
H -4.3514 -2.7402 1.1215
H -1.8754 -2.7720 0.7807
H -2.2214 -3.8013 -0.6240

Vibrational wavenumbers, cm⁻¹: 12, 27, 54, 67, 120, 122, 152, 170, 172, 181, 190, 191, 220, 246, 284, 326, 375, 435, 528, 545, 598, 632, 660, 677, 694, 704, 705, 756, 772, 773, 787, 819, 848, 863, 864, 868, 897, 918, 938, 949, 1001, 1020, 1040, 1086, 1124, 1205, 1224, 1229, 1248, 1254, 1257, 1270, 1282, 1287, 1288, 1295, 1304, 1387, 1456, 1459, 1461, 1469, 1469, 1477, 1484, 1487, 1492, 1517, 1573, 3027, 3027, 3029, 3056, 3060, 3065, 3070, 3108, 3110, 3112, 3115, 3116, 3117, 3119, 3123, 3137, 3194, 3209
Zero-point energy: 682 kJ/mol
Entropy at 298.15 K (vibrations below 60 cm^-1 counted as 60): 533.2 J/(mol K)
Rotational constants (GHz): 1.484, 0.299, 0.281

O/N=C/N[C@@]12C[C@@H]1C[C@@H](Cl)S2, C6H9ClN2OS

20
O/N=C/N[C@@]12C[C@@H]1C[C@@H](Cl)S2 C6H9ClN2OS
O -0.1571 3.0792 -2.7805
N -0.1208 2.1200 -1.7424
C -0.4252 0.9771 -2.2197
N -0.5532 -0.1272 -1.3980
C -0.1391 -0.0007 -0.0464
C -1.1000 0.5694 0.9488
C -0.7494 -0.8978 0.9935
C 0.2945 -1.3975 1.9747
C 1.6326 -1.3501 1.2431
Cl 1.7702 -2.7981 0.1656
S 1.6246 0.1867 0.3118
H 0.1355 3.8730 -2.3295
H -0.6280 0.8272 -3.2748
H -0.2589 -0.9887 -1.8338
H -0.6908 1.2137 1.7123
H -2.0754 0.8364 0.5703
H -1.4989 -1.5930 0.6454
H 0.3619 -0.7409 2.8432
H 0.0787 -2.4063 2.3203
H 2.4988 -1.3824 1.8962

Vibrational wavenumbers, cm⁻¹: 40, 63, 100, 166, 181, 265, 287, 312, 318, 331, 368, 436, 469, 534, 578, 607, 620, 676, 749, 760, 835, 870, 926, 957, 970, 980, 1001, 1042, 1078, 1081, 1108, 1164, 1202, 1208, 1232, 1260, 1280, 1302, 1338, 1408, 1442, 1480, 1490, 1502, 1713, 3057, 3119, 3137, 3146, 3157, 3192, 3245, 3572, 3855
Zero-point energy: 402 kJ/mol
Entropy at 298.15 K (vibrations below 60 cm^-1 counted as 60): 434.3 J/(mol K)
Rotational constants (GHz): 1.634, 0.510, 0.473

CC(C)N1CCC[C@@H](CC(=O)[C@@]2([C@@H](C)O)CCOC2)C1, C16H29NO3

49
CC(C)N1CCC[C@@H](CC(=O)[C@@]2([C@@H](C)O)CCOC2)C1 C16H29NO3
C -1.2766 -3.6861 -0.3430
C -0.2871 -3.0751 -1.3367
C -0.0451 -4.0201 -2.5042
N -0.6473 -1.7359 -1.8186
C -1.9758 -1.6439 -2.4085
C -2.1483 -0.2983 -3.0949
C -1.9293 0.8357 -2.1023
C -0.5842 0.6831 -1.4025
C -0.4032 1.7549 -0.3301
C 1.0016 1.7692 0.2436
O 1.9617 1.7325 -0.5041
C 1.1667 1.8848 1.7512
C 2.6242 1.6801 2.1930
C 3.1404 0.2694 1.9410
O 3.4817 2.6511 1.6240
C 0.6309 3.2737 2.1980
C -0.3763 2.9317 3.2912
O -0.9054 1.6699 2.9113
C 0.2215 0.9183 2.5075
C -0.4764 -0.7139 -0.8009
H -1.4817 -3.0151 0.4910
H -2.2230 -3.9251 -0.8287
H -0.8711 -4.6118 0.0647
H 0.6680 -2.9400 -0.8220
H 0.6578 -3.5797 -3.2086
H 0.3625 -4.9638 -2.1420
H -0.9699 -4.2486 -3.0341
H -2.7650 -1.7570 -1.6457
H -2.1005 -2.4495 -3.1302
H -3.1458 -0.2356 -3.5328
H -1.4220 -0.2234 -3.9063
H -1.9856 1.8056 -2.6009
H -2.7251 0.8159 -1.3493
H 0.2163 0.7897 -2.1372
H -0.5568 2.7375 -0.7859
H -1.1475 1.6505 0.4608
H 2.6511 1.8739 3.2693
H 4.1550 0.1877 2.3252
H 3.1567 0.0508 0.8750
H 2.5244 -0.4789 2.4410
H 3.4331 2.5115 0.6712
H 1.4507 3.9033 2.5357
H 0.1292 3.7859 1.3779
H 0.1188 2.8488 4.2651
H -1.2023 3.6328 3.3716
H 0.7451 0.5316 3.3894
H -0.1259 0.0746 1.9142
H -1.2298 -0.8034 0.0048
H 0.5096 -0.8495 -0.3482

Vibrational wavenumbers, cm⁻¹: 23, 28, 41, 62, 80, 90, 119, 142, 154, 177, 197, 208, 223, 226, 243, 250, 257, 276, 300, 322, 329, 338, 363, 404, 424, 441, 448, 449, 486, 489, 505, 512, 573, 589, 640, 647, 746, 771, 780, 839, 860, 878, 885, 893, 908, 922, 926, 931, 952, 966, 985, 990, 1002, 1012, 1025, 1031, 1071, 1079, 1089, 1101, 1111, 1126, 1132, 1143, 1147, 1150, 1166, 1172, 1184, 1196, 1213, 1228, 1232, 1248, 1269, 1290, 1298, 1308, 1312, 1319, 1331, 1350, 1351, 1359, 1363, 1371, 1381, 1388, 1392, 1399, 1400, 1404, 1407, 1411, 1424, 1432, 1449, 1481, 1486, 1490, 1493, 1494, 1500, 1502, 1503, 1508, 1510, 1512, 1515, 1520, 1529, 1737, 2885, 2919, 3000, 3003, 3006, 3028, 3029, 3031, 3035, 3039, 3040, 3044, 3044, 3058, 3071, 3071, 3089, 3094, 3095, 3109, 3113, 3113, 3115, 3120, 3126, 3130, 3135, 3138, 3764
Zero-point energy: 1159 kJ/mol
Entropy at 298.15 K (vibrations below 60 cm^-1 counted as 60): 616.3 J/(mol K)
Rotational constants (GHz): 0.531, 0.187, 0.175

N#C[C@@](N)(CF)CCCO, C6H11FN2O

21
N#C[C@@](N)(CF)CCCO C6H11FN2O
N -0.9628 1.1378 2.7056
C -0.5472 0.3244 1.9959
C 0.0299 -0.6876 1.0747
N 1.4472 -0.9108 1.3213
C -0.6893 -2.0096 1.2887
F -0.4535 -2.4693 2.5719
C -0.2018 -0.2438 -0.3725
C 0.4599 1.0808 -0.7238
C 0.1970 1.4724 -2.1618
O -1.2084 1.5974 -2.3293
H 1.9544 -0.0363 1.3038
H 1.5706 -1.3076 2.2446
H -1.7638 -1.8942 1.1604
H -0.2903 -2.7426 0.5900
H -1.2737 -0.1634 -0.5541
H 0.1955 -1.0346 -1.0123
H 1.5415 1.0151 -0.5888
H 0.0858 1.8699 -0.0688
H 0.5968 0.7067 -2.8345
H 0.6983 2.4174 -2.3835
H -1.3861 1.8781 -3.2276

Vibrational wavenumbers, cm⁻¹: 44, 77, 110, 121, 157, 177, 195, 247, 285, 287, 324, 378, 403, 438, 485, 579, 693, 724, 776, 892, 908, 944, 954, 1018, 1059, 1091, 1104, 1117, 1164, 1214, 1244, 1259, 1280, 1306, 1322, 1359, 1363, 1424, 1425, 1458, 1480, 1494, 1505, 1530, 1665, 2277, 3004, 3038, 3047, 3055, 3074, 3089, 3111, 3141, 3510, 3594, 3862
Zero-point energy: 460 kJ/mol
Entropy at 298.15 K (vibrations below 60 cm^-1 counted as 60): 439.6 J/(mol K)
Rotational constants (GHz): 2.203, 0.682, 0.636

CC(=O)Oc1cccc(Cc2ccco2)c1, C13H12O3

28
CC(=O)Oc1cccc(Cc2ccco2)c1 C13H12O3
C -3.0912 0.6674 -3.1446
C -1.9485 0.1943 -2.3004
O -1.9770 -0.7100 -1.5138
O -0.8420 0.9538 -2.5398
C 0.2923 0.6563 -1.7864
C 1.4053 0.1670 -2.4488
C 2.5523 -0.1011 -1.7117
C 2.5664 0.1032 -0.3362
C 1.4415 0.5982 0.3193
C 1.4276 0.7729 1.8133
C 0.5237 -0.2128 2.4739
C -0.3501 -1.1448 2.0159
C -0.9205 -1.7621 3.1788
C -0.3497 -1.1576 4.2455
O 0.5359 -0.2053 3.8380
C 0.2992 0.8895 -0.4227
H -3.4072 1.6488 -2.7947
H -3.9136 -0.0334 -3.0605
H -2.7767 0.7702 -4.1799
H 1.3643 0.0013 -3.5152
H 3.4320 -0.4825 -2.2098
H 3.4561 -0.1262 0.2346
H 1.1049 1.7847 2.0725
H 2.4367 0.6539 2.2106
H -0.5698 -1.3613 0.9846
H -1.6522 -2.5495 3.2077
H -0.4491 -1.2806 5.3076
H -0.5909 1.2660 0.0625

Vibrational wavenumbers, cm⁻¹: 25, 33, 48, 54, 63, 90, 116, 210, 236, 273, 277, 319, 332, 435, 455, 534, 545, 595, 610, 615, 629, 679, 701, 731, 744, 766, 815, 833, 882, 889, 899, 902, 933, 949, 956, 982, 990, 1021, 1034, 1037, 1071, 1102, 1105, 1161, 1176, 1178, 1197, 1224, 1252, 1262, 1275, 1314, 1340, 1360, 1409, 1427, 1478, 1480, 1488, 1490, 1529, 1551, 1637, 1642, 1661, 1818, 3031, 3067, 3078, 3143, 3182, 3184, 3194, 3199, 3214, 3253, 3265, 3292
Zero-point energy: 580 kJ/mol
Entropy at 298.15 K (vibrations below 60 cm^-1 counted as 60): 509.2 J/(mol K)
Rotational constants (GHz): 0.819, 0.342, 0.262

CNC[C@@H](C)[C@@]1(CO)C[C@H](Cl)C[C@@H](C(F)(F)F)C1, C12H21ClF3NO

39
CNC[C@@H](C)[C@@]1(CO)C[C@H](Cl)C[C@@H](C(F)(F)F)C1 C12H21ClF3NO
C 2.0037 -3.9461 -0.3549
N 1.8096 -2.5908 0.1479
C 0.4233 -2.3578 0.5476
C 0.1520 -0.9333 1.0478
C 1.1502 -0.5774 2.1508
C -0.0186 0.1691 -0.0443
C 1.2799 0.4423 -0.8275
O 1.6487 -0.5767 -1.7228
C -1.1510 -0.2790 -0.9863
C -1.8615 0.8039 -1.7872
Cl -0.8868 1.3453 -3.2037
C -2.2380 2.0036 -0.9399
C -1.0151 2.5393 -0.2098
C -1.3709 3.7621 0.5994
F -1.8685 4.7385 -0.1699
F -2.2922 3.5001 1.5403
F -0.3030 4.2678 1.2312
C -0.4071 1.4661 0.6913
H 1.4535 -4.0611 -1.2877
H 3.0586 -4.1114 -0.5611
H 1.6546 -4.7137 0.3449
H 2.4147 -2.4446 0.9454
H 0.1296 -3.0532 1.3467
H -0.2037 -2.5899 -0.3133
H -0.8320 -0.9950 1.5267
H 2.1532 -0.4054 1.7610
H 0.8525 0.3154 2.6954
H 1.2068 -1.3932 2.8740
H 2.0815 0.6448 -0.1073
H 1.1567 1.3437 -1.4243
H 1.9016 -1.3428 -1.1718
H -1.9327 -0.7495 -0.3780
H -0.7733 -1.0313 -1.6762
H -2.7541 0.3768 -2.2371
H -2.9795 1.6747 -0.2059
H -2.6958 2.7715 -1.5605
H -0.2848 2.8846 -0.9438
H 0.4728 1.8748 1.1894
H -1.1347 1.2278 1.4734

Vibrational wavenumbers, cm⁻¹: 39, 54, 63, 80, 95, 111, 128, 140, 184, 211, 213, 225, 240, 263, 278, 295, 303, 308, 328, 340, 385, 388, 405, 434, 466, 500, 552, 567, 579, 618, 662, 669, 703, 772, 783, 832, 865, 894, 904, 912, 931, 939, 945, 961, 984, 990, 1062, 1071, 1095, 1104, 1116, 1122, 1140, 1147, 1153, 1162, 1178, 1192, 1212, 1228, 1241, 1269, 1286, 1293, 1301, 1310, 1332, 1340, 1349, 1355, 1368, 1374, 1393, 1400, 1404, 1413, 1422, 1434, 1462, 1469, 1484, 1486, 1499, 1503, 1507, 1513, 1519, 1520, 1526, 1535, 2959, 2993, 2998, 3000, 3006, 3024, 3035, 3036, 3074, 3085, 3087, 3090, 3101, 3103, 3109, 3111, 3115, 3132, 3133, 3468, 3530
Zero-point energy: 873 kJ/mol
Entropy at 298.15 K (vibrations below 60 cm^-1 counted as 60): 576.2 J/(mol K)
Rotational constants (GHz): 0.585, 0.231, 0.190